Computed conformers (isolated molecules, atoms numbered as in the SMILES, hydrogens last, ±0.1 kcal/mol)

OB(O)/C=C/OCC1CC1

conformer  shape                                                                                     relative energy (kcal/mol)
1          H11-O1-B2-O3 0°; O1-B2-O3-H12 -180°; O1-B2-C4-C5 0°; C4-C5-O6-C7 1°; C5-O6-C7-C8 179°     0.00
2          H11-O1-B2-O3 -180°; O1-B2-O3-H12 0°; O1-B2-C4-C5 180°; C4-C5-O6-C7 0°; C5-O6-C7-C8 -179°  0.64
3          H11-O1-B2-O3 180°; O1-B2-O3-H12 0°; O1-B2-C4-C5 180°; C4-C5-O6-C7 0°; C5-O6-C7-C8 79°     0.89

OB(O)/C=C\OCC1CC1

conformer  shape                                                                                       relative energy (kcal/mol)
1          H11-O1-B2-O3 0°; O1-B2-O3-H12 180°; O1-B2-C4-C5 180°; C4-C5-O6-C7 176°; C5-O6-C7-C8 179°    0.00
2          H11-O1-B2-O3 180°; O1-B2-O3-H12 0°; O1-B2-C4-C5 0°; C4-C5-O6-C7 -162°; C5-O6-C7-C8 75°      0.13
3          H11-O1-B2-O3 180°; O1-B2-O3-H12 -180°; O1-B2-C4-C5 0°; C4-C5-O6-C7 -164°; C5-O6-C7-C8 75°   2.49
4          H11-O1-B2-O3 180°; O1-B2-O3-H12 179°; O1-B2-C4-C5 178°; C4-C5-O6-C7 -170°; C5-O6-C7-C8 94°  3.20